Conformers, calculated (isolated molecules, atoms numbered as in the SMILES, hydrogens last, ±0.1 kcal/mol):

**CC(=O)c1nnc2c(c1OC(=O)[C@@H]1C[C@H]3CCN[C@H]3C1)CCC2**

conformer  shape                                                                            relative energy (kcal/mol)
1          C1-C2-C4-N5 26°; C8-C9-O10-C11 -126°; C9-O10-C11-O12 7°; O10-C11-C13-C14 -180°   0.00
2          C1-C2-C4-N5 -2°; C8-C9-O10-C11 114°; C9-O10-C11-O12 -13°; O10-C11-C13-C14 -143°  0.14
3          C1-C2-C4-N5 10°; C8-C9-O10-C11 -118°; C9-O10-C11-O12 8°; O10-C11-C13-C14 63°     0.49
4          C1-C2-C4-N5 6°; C8-C9-O10-C11 -117°; C9-O10-C11-O12 9°; O10-C11-C13-C14 59°      1.11
5          C1-C2-C4-N5 -4°; C8-C9-O10-C11 113°; C9-O10-C11-O12 -8°; O10-C11-C13-C14 55°     1.32

**NC(=O)/C=C\OCC(N)=O**

conformer  shape                                                                                                                     relative energy (kcal/mol)
1          H11-N1-C2-O3 168°; N1-C2-C4-C5 156°; C4-C5-O6-C7 147°; C5-O6-C7-C8 -91°; O6-C7-C8-N9 -7°; hydrogen bond N9-H···O3 1.95 Å  0.00
2          H11-N1-C2-O3 14°; N1-C2-C4-C5 -3°; C4-C5-O6-C7 -148°; C5-O6-C7-C8 85°; O6-C7-C8-N9 10°                                    1.14